## Enthalpies of homolysis, calculated (isolated molecules, 298.15 K, ±2 kJ/mol)

### C=CC(C)CCCc1ccccc1

{"bond": "C-H", "radicals_formed": "C=CC(C)CCCc1cc[c]cc1 + [H]", "enthalpy_of_homolysis_kj_per_mol": 472}
{"bond": "C-H", "radicals_formed": "C=CC(C)CCCc1c[c]ccc1 + [H]", "enthalpy_of_homolysis_kj_per_mol": 470}
{"bond": "C-H", "radicals_formed": "C=CC(C)CCCc1[c]cccc1 + [H]", "enthalpy_of_homolysis_kj_per_mol": 470}
{"bond": "C-H", "radicals_formed": "[CH]=CC(C)CCCc1ccccc1 + [H]", "enthalpy_of_homolysis_kj_per_mol": 464}
{"bond": "C-H", "radicals_formed": "C=[C]C(C)CCCc1ccccc1 + [H]", "enthalpy_of_homolysis_kj_per_mol": 451}
{"bond": "C-C", "radicals_formed": "[CH2]CCC(C)C=C + [c]1ccccc1", "enthalpy_of_homolysis_kj_per_mol": 430}
{"bond": "C-H", "radicals_formed": "[CH2]C(C=C)CCCc1ccccc1 + [H]", "enthalpy_of_homolysis_kj_per_mol": 426}
{"bond": "C-H", "radicals_formed": "C=CC(C)C[CH]Cc1ccccc1 + [H]", "enthalpy_of_homolysis_kj_per_mol": 415}
{"bond": "C-C", "radicals_formed": "[CH]=C + C[CH]CCCc1ccccc1", "enthalpy_of_homolysis_kj_per_mol": 413}
{"bond": "C-H", "radicals_formed": "C=CC(C)[CH]CCc1ccccc1 + [H]", "enthalpy_of_homolysis_kj_per_mol": 411}
{"bond": "C-C", "radicals_formed": "[CH2]C(C)C=C + [CH2]Cc1ccccc1", "enthalpy_of_homolysis_kj_per_mol": 378}
{"bond": "C-H", "radicals_formed": "C=CC(C)CC[CH]c1ccccc1 + [H]", "enthalpy_of_homolysis_kj_per_mol": 375}
{"bond": "C-H", "radicals_formed": "C=C[C](C)CCCc1ccccc1 + [H]", "enthalpy_of_homolysis_kj_per_mol": 346}
{"bond": "C-C", "radicals_formed": "[CH2]CC(C)C=C + [CH2]c1ccccc1", "enthalpy_of_homolysis_kj_per_mol": 323}
{"bond": "C-C", "radicals_formed": "C=C[CH]CCCc1ccccc1 + [CH3]", "enthalpy_of_homolysis_kj_per_mol": 312}
{"bond": "C-C", "radicals_formed": "C=C[CH]C + [CH2]CCc1ccccc1", "enthalpy_of_homolysis_kj_per_mol": 309}

### C=CC(C)CCCl

{"bond": "C-H", "radicals_formed": "[CH]=CC(C)CCCl + [H]", "enthalpy_of_homolysis_kj_per_mol": 466}
{"bond": "C-H", "radicals_formed": "C=[C]C(C)CCCl + [H]", "enthalpy_of_homolysis_kj_per_mol": 451}
{"bond": "C-H", "radicals_formed": "[CH2]C(C=C)CCCl + [H]", "enthalpy_of_homolysis_kj_per_mol": 427}
{"bond": "C-C", "radicals_formed": "[CH]=C + C[CH]CCCl", "enthalpy_of_homolysis_kj_per_mol": 418}
{"bond": "C-H", "radicals_formed": "C=CC(C)[CH]CCl + [H]", "enthalpy_of_homolysis_kj_per_mol": 413}
{"bond": "C-H", "radicals_formed": "C=CC(C)C[CH]Cl + [H]", "enthalpy_of_homolysis_kj_per_mol": 410}
{"bond": "C-C", "radicals_formed": "[CH2]C(C)C=C + [CH2]Cl", "enthalpy_of_homolysis_kj_per_mol": 376}
{"bond": "C-Cl", "radicals_formed": "[CH2]CC(C)C=C + [Cl]", "enthalpy_of_homolysis_kj_per_mol": 358}
{"bond": "C-H", "radicals_formed": "C=C[C](C)CCCl + [H]", "enthalpy_of_homolysis_kj_per_mol": 351}
{"bond": "C-C", "radicals_formed": "C=C[CH]CCCl + [CH3]", "enthalpy_of_homolysis_kj_per_mol": 318}
{"bond": "C-C", "radicals_formed": "C=C[CH]C + [CH2]CCl", "enthalpy_of_homolysis_kj_per_mol": 310}

### C=CC(C)CCS

{"bond": "C-H", "radicals_formed": "[CH]=CC(C)CCS + [H]", "enthalpy_of_homolysis_kj_per_mol": 466}
{"bond": "C-H", "radicals_formed": "C=[C]C(C)CCS + [H]", "enthalpy_of_homolysis_kj_per_mol": 451}
{"bond": "C-H", "radicals_formed": "[CH2]C(C=C)CCS + [H]", "enthalpy_of_homolysis_kj_per_mol": 427}
{"bond": "C-C", "radicals_formed": "[CH]=C + C[CH]CCS", "enthalpy_of_homolysis_kj_per_mol": 417}
{"bond": "C-H", "radicals_formed": "C=CC(C)[CH]CS + [H]", "enthalpy_of_homolysis_kj_per_mol": 411}
{"bond": "C-H", "radicals_formed": "C=CC(C)C[CH]S + [H]", "enthalpy_of_homolysis_kj_per_mol": 394}
{"bond": "S-H", "radicals_formed": "C=CC(C)CC[S] + [H]", "enthalpy_of_homolysis_kj_per_mol": 363}
{"bond": "C-C", "radicals_formed": "[CH2]C(C)C=C + [CH2]S", "enthalpy_of_homolysis_kj_per_mol": 353}
{"bond": "C-H", "radicals_formed": "C=C[C](C)CCS + [H]", "enthalpy_of_homolysis_kj_per_mol": 351}
{"bond": "C-C", "radicals_formed": "C=C[CH]CCS + [CH3]", "enthalpy_of_homolysis_kj_per_mol": 315}
{"bond": "C-S", "radicals_formed": "[CH2]CC(C)C=C + [SH]", "enthalpy_of_homolysis_kj_per_mol": 314}
{"bond": "C-C", "radicals_formed": "C=C[CH]C + [CH2]CS", "enthalpy_of_homolysis_kj_per_mol": 307}

### C=CCCC(C)C(C)(C)C

{"bond": "C-H", "radicals_formed": "[CH]=CCCC(C)C(C)(C)C + [H]", "enthalpy_of_homolysis_kj_per_mol": 465}
{"bond": "C-H", "radicals_formed": "C=[C]CCC(C)C(C)(C)C + [H]", "enthalpy_of_homolysis_kj_per_mol": 450}
{"bond": "C-H", "radicals_formed": "[CH2]C(C)(C)C(C)CCC=C + [H]", "enthalpy_of_homolysis_kj_per_mol": 424}
{"bond": "C-H", "radicals_formed": "[CH2]C(CCC=C)C(C)(C)C + [H]", "enthalpy_of_homolysis_kj_per_mol": 419}
{"bond": "C-C", "radicals_formed": "[CH]=C + [CH2]CC(C)C(C)(C)C", "enthalpy_of_homolysis_kj_per_mol": 417}
{"bond": "C-H", "radicals_formed": "C=CC[CH]C(C)C(C)(C)C + [H]", "enthalpy_of_homolysis_kj_per_mol": 408}
{"bond": "C-H", "radicals_formed": "C=CCC[C](C)C(C)(C)C + [H]", "enthalpy_of_homolysis_kj_per_mol": 403}
{"bond": "C-C", "radicals_formed": "C=CCC[CH]C(C)(C)C + [CH3]", "enthalpy_of_homolysis_kj_per_mol": 359}
{"bond": "C-C", "radicals_formed": "[CH2]CC=C + C[CH]C(C)(C)C", "enthalpy_of_homolysis_kj_per_mol": 358}
{"bond": "C-C", "radicals_formed": "C=CCCC(C)[C](C)C + [CH3]", "enthalpy_of_homolysis_kj_per_mol": 354}
{"bond": "C-H", "radicals_formed": "C=C[CH]CC(C)C(C)(C)C + [H]", "enthalpy_of_homolysis_kj_per_mol": 353}
{"bond": "C-C", "radicals_formed": "C=CCC[CH]C + C[C](C)C", "enthalpy_of_homolysis_kj_per_mol": 341}
{"bond": "C-C", "radicals_formed": "[CH2]C=C + [CH2]C(C)C(C)(C)C", "enthalpy_of_homolysis_kj_per_mol": 306}

### C=CCCC(C)C(C)=O

{"bond": "C-H", "radicals_formed": "[CH]=CCCC(C)C(C)=O + [H]", "enthalpy_of_homolysis_kj_per_mol": 465}
{"bond": "C-H", "radicals_formed": "C=[C]CCC(C)C(C)=O + [H]", "enthalpy_of_homolysis_kj_per_mol": 450}
{"bond": "C-H", "radicals_formed": "[CH2]C(CCC=C)C(C)=O + [H]", "enthalpy_of_homolysis_kj_per_mol": 424}
{"bond": "C-C", "radicals_formed": "[CH]=C + [CH2]CC(C)C(C)=O", "enthalpy_of_homolysis_kj_per_mol": 423}
{"bond": "C-H", "radicals_formed": "C=CC[CH]C(C)C(C)=O + [H]", "enthalpy_of_homolysis_kj_per_mol": 417}
{"bond": "C-H", "radicals_formed": "[CH2]C(=O)C(C)CCC=C + [H]", "enthalpy_of_homolysis_kj_per_mol": 402}
{"bond": "C-H", "radicals_formed": "C=CCC[C](C)C(C)=O + [H]", "enthalpy_of_homolysis_kj_per_mol": 371}
{"bond": "C-H", "radicals_formed": "C=C[CH]CC(C)C(C)=O + [H]", "enthalpy_of_homolysis_kj_per_mol": 360}
{"bond": "C-C", "radicals_formed": "C=CCCC(C)[C]=O + [CH3]", "enthalpy_of_homolysis_kj_per_mol": 354}
{"bond": "C-C", "radicals_formed": "C=CCC[CH]C + C[C]=O", "enthalpy_of_homolysis_kj_per_mol": 345}
{"bond": "C-C", "radicals_formed": "C=CCC[CH]C(C)=O + [CH3]", "enthalpy_of_homolysis_kj_per_mol": 339}
{"bond": "C-C", "radicals_formed": "[CH2]CC=C + C[CH]C(C)=O", "enthalpy_of_homolysis_kj_per_mol": 337}
{"bond": "C-C", "radicals_formed": "[CH2]C=C + [CH2]C(C)C(C)=O", "enthalpy_of_homolysis_kj_per_mol": 318}

### C=CCCC(C)C(F)(F)F

{"bond": "C-F", "radicals_formed": "C=CCCC(C)[C](F)F + [F]", "enthalpy_of_homolysis_kj_per_mol": 536}
{"bond": "C-H", "radicals_formed": "[CH]=CCCC(C)C(F)(F)F + [H]", "enthalpy_of_homolysis_kj_per_mol": 465}
{"bond": "C-H", "radicals_formed": "C=[C]CCC(C)C(F)(F)F + [H]", "enthalpy_of_homolysis_kj_per_mol": 452}
{"bond": "C-H", "radicals_formed": "[CH2]C(CCC=C)C(F)(F)F + [H]", "enthalpy_of_homolysis_kj_per_mol": 429}
{"bond": "C-C", "radicals_formed": "[CH]=C + [CH2]CC(C)C(F)(F)F", "enthalpy_of_homolysis_kj_per_mol": 420}
{"bond": "C-C", "radicals_formed": "C=CCC[CH]C + F[C](F)F", "enthalpy_of_homolysis_kj_per_mol": 420}
{"bond": "C-H", "radicals_formed": "C=CC[CH]C(C)C(F)(F)F + [H]", "enthalpy_of_homolysis_kj_per_mol": 419}
{"bond": "C-H", "radicals_formed": "C=CCC[C](C)C(F)(F)F + [H]", "enthalpy_of_homolysis_kj_per_mol": 414}
{"bond": "C-C", "radicals_formed": "C=CCC[CH]C(F)(F)F + [CH3]", "enthalpy_of_homolysis_kj_per_mol": 381}
{"bond": "C-C", "radicals_formed": "[CH2]CC=C + C[CH]C(F)(F)F", "enthalpy_of_homolysis_kj_per_mol": 379}
{"bond": "C-H", "radicals_formed": "C=C[CH]CC(C)C(F)(F)F + [H]", "enthalpy_of_homolysis_kj_per_mol": 363}
{"bond": "C-C", "radicals_formed": "[CH2]C=C + [CH2]C(C)C(F)(F)F", "enthalpy_of_homolysis_kj_per_mol": 317}

### C=CCCC(C)C=O

{"bond": "C-H", "radicals_formed": "[CH]=CCCC(C)C=O + [H]", "enthalpy_of_homolysis_kj_per_mol": 466}
{"bond": "C-H", "radicals_formed": "C=[C]CCC(C)C=O + [H]", "enthalpy_of_homolysis_kj_per_mol": 450}
{"bond": "C-H", "radicals_formed": "[CH2]C(C=O)CCC=C + [H]", "enthalpy_of_homolysis_kj_per_mol": 425}
{"bond": "C-C", "radicals_formed": "[CH]=C + [CH2]CC(C)C=O", "enthalpy_of_homolysis_kj_per_mol": 422}
{"bond": "C-H", "radicals_formed": "C=CC[CH]C(C)C=O + [H]", "enthalpy_of_homolysis_kj_per_mol": 413}
{"bond": "C-H", "radicals_formed": "C=CCCC(C)[C]=O + [H]", "enthalpy_of_homolysis_kj_per_mol": 373}
{"bond": "C-H", "radicals_formed": "C=CCC[C](C)C=O + [H]", "enthalpy_of_homolysis_kj_per_mol": 360}
{"bond": "C-H", "radicals_formed": "C=C[CH]CC(C)C=O + [H]", "enthalpy_of_homolysis_kj_per_mol": 357}
{"bond": "C-C", "radicals_formed": "C=CCC[CH]C + [CH]=O", "enthalpy_of_homolysis_kj_per_mol": 344}
{"bond": "C-C", "radicals_formed": "C=CCC[CH]C=O + [CH3]", "enthalpy_of_homolysis_kj_per_mol": 334}
{"bond": "C-C", "radicals_formed": "[CH2]CC=C + C[CH]C=O", "enthalpy_of_homolysis_kj_per_mol": 330}
{"bond": "C-C", "radicals_formed": "[CH2]C=C + [CH2]C(C)C=O", "enthalpy_of_homolysis_kj_per_mol": 314}

### C=CCCC(C)CC

{"bond": "C-H", "radicals_formed": "[CH]=CCCC(C)CC + [H]", "enthalpy_of_homolysis_kj_per_mol": 465}
{"bond": "C-H", "radicals_formed": "C=[C]CCC(C)CC + [H]", "enthalpy_of_homolysis_kj_per_mol": 450}
{"bond": "C-H", "radicals_formed": "[CH2]C(CC)CCC=C + [H]", "enthalpy_of_homolysis_kj_per_mol": 424}
{"bond": "C-H", "radicals_formed": "[CH2]CC(C)CCC=C + [H]", "enthalpy_of_homolysis_kj_per_mol": 424}
{"bond": "C-C", "radicals_formed": "[CH]=C + [CH2]CC(C)CC", "enthalpy_of_homolysis_kj_per_mol": 419}
{"bond": "C-H", "radicals_formed": "C=CC[CH]C(C)CC + [H]", "enthalpy_of_homolysis_kj_per_mol": 413}
{"bond": "C-H", "radicals_formed": "C=CCCC(C)[CH]C + [H]", "enthalpy_of_homolysis_kj_per_mol": 412}
{"bond": "C-H", "radicals_formed": "C=CCC[C](C)CC + [H]", "enthalpy_of_homolysis_kj_per_mol": 405}
{"bond": "C-C", "radicals_formed": "[CH2]C(C)CCC=C + [CH3]", "enthalpy_of_homolysis_kj_per_mol": 372}
{"bond": "C-C", "radicals_formed": "C=CCC[CH]CC + [CH3]", "enthalpy_of_homolysis_kj_per_mol": 366}
{"bond": "C-C", "radicals_formed": "[CH2]CC=C + C[CH]CC", "enthalpy_of_homolysis_kj_per_mol": 364}
{"bond": "C-C", "radicals_formed": "C=CCC[CH]C + [CH2]C", "enthalpy_of_homolysis_kj_per_mol": 361}
{"bond": "C-H", "radicals_formed": "C=C[CH]CC(C)CC + [H]", "enthalpy_of_homolysis_kj_per_mol": 356}
{"bond": "C-C", "radicals_formed": "[CH2]C=C + [CH2]C(C)CC", "enthalpy_of_homolysis_kj_per_mol": 310}